Distorted molecules: calculated positions (Å) and forces (eV/Å, ±0.009); atoms in the order of the SMILES, hydrogens last

**C=C(CO/C=C\c1ccncc1)c1ccco1**

Energy above the relaxed shape: 5.086 eV

30
positions, forces
C -1.140 3.544 0.641 2.512 11.170 4.218
C -1.202 2.409 0.184 -2.778 -8.251 -0.079
C -1.897 1.211 1.047 -2.981 7.706 -2.026
O -1.172 0.210 1.183 5.230 -7.735 0.526
C 0.024 0.357 1.808 -2.250 -1.823 -1.596
C 0.940 -0.564 1.864 3.326 -0.216 3.176
C 1.014 -1.890 1.338 -0.462 -1.655 -3.044
C 2.301 -2.460 1.180 1.878 0.917 3.108
C 2.454 -3.638 0.545 0.530 -3.326 -1.822
N 1.458 -4.306 -0.141 2.569 -0.268 0.380
C 0.307 -3.735 -0.148 -3.475 0.480 -0.251
C -0.023 -2.592 0.572 3.856 1.279 1.509
C -0.866 2.010 -1.092 1.294 -3.985 -5.575
C -0.889 0.691 -1.828 3.177 13.706 -2.306
C -0.358 1.117 -3.099 -0.487 -6.495 -2.324
C 0.022 2.371 -3.103 -2.214 -2.461 2.467
O -0.332 2.929 -1.987 -0.403 1.655 3.606
H -1.362 3.880 1.744 0.087 -1.025 -2.253
H -0.556 4.434 0.061 -1.692 -2.200 1.194
H -2.752 0.863 0.531 -1.266 0.233 -0.612
H -2.192 1.682 1.967 -0.311 0.399 0.761
H 0.053 1.242 2.252 0.825 3.626 2.043
H 1.830 -0.283 2.616 -1.913 -0.563 -2.025
H 3.274 -2.129 1.793 -2.478 -0.165 -1.504
H 3.434 -4.213 0.492 -1.254 1.171 0.235
H -0.579 -4.167 -0.726 1.579 0.192 0.580
H -0.886 -2.080 0.388 -2.441 0.861 -0.080
H -1.150 -0.098 -1.446 -2.728 -8.401 3.502
H -0.264 0.365 -4.011 -0.004 1.864 2.092
H 0.422 2.905 -3.799 2.274 3.307 -3.898

**C=C[C@H](N/C=C\CF)C(=C)C**

Energy above the relaxed shape: 4.383 eV

25
positions, forces
C 0.201 2.659 0.909 -1.856 6.169 3.248
C 1.078 1.752 1.069 3.630 -4.896 -1.482
C 1.086 0.539 0.039 -4.235 -0.013 6.304
N -0.150 0.531 -0.645 -1.164 -0.876 -1.632
C -0.224 -0.447 -1.702 -3.300 1.695 1.571
C -1.424 -0.821 -2.241 3.251 -0.003 0.729
C -2.662 -0.317 -1.711 -3.466 0.415 -3.987
F -2.869 -0.507 -0.444 0.230 -0.622 4.890
C 1.244 -0.770 0.906 8.483 5.059 -8.369
C 2.419 -1.305 0.728 2.752 -5.490 0.758
C 0.384 -1.075 1.771 -11.474 -7.204 7.627
H 0.358 3.592 1.743 -1.006 -2.382 -2.490
H -0.657 2.726 0.214 1.026 -0.128 0.412
H 1.930 1.616 1.812 -1.417 0.915 -0.852
H 1.827 0.567 -0.598 3.928 0.405 -3.170
H -0.983 0.705 -0.032 1.174 -0.767 -1.191
H 0.685 -0.844 -2.040 1.156 -0.311 -0.315
H -1.334 -1.535 -3.012 -0.466 -0.642 -0.752
H -3.601 -0.816 -2.143 1.503 0.705 -0.448
H -2.773 0.758 -1.882 0.132 0.121 -0.246
H 2.693 -2.397 1.144 -0.956 2.456 -0.061
H 3.241 -1.135 0.065 -0.207 1.192 -0.731
H -0.682 -1.315 1.235 2.008 0.223 0.756
H -0.018 -0.290 2.366 0.265 0.752 1.101
H 0.518 -2.149 2.430 0.010 3.228 -1.671